## Calculated conformers (gas phase, atoms numbered as in the SMILES, hydrogens last, ±0.1 kcal/mol)

### CO[C@@H]1CC[C@H](F)C1=O

conformer: shape | relative energy (kcal/mol)
- 1: C1-O2-C3-C4 -174° | 0.00
- 2: C1-O2-C3-C4 -164° | 0.85
- 3: C1-O2-C3-C4 65° | 1.99
- 4: C1-O2-C3-C4 -73° | 2.22
- 5: C1-O2-C3-C4 62° | 2.91

### CO[C@@H]1CC[C@H](S)C1=O

- 1: C1-O2-C3-C4 -175°; C5-C6-S7-H19 -160° | 0.00
- 2: C1-O2-C3-C4 -163°; C5-C6-S7-H19 -161° | 0.13
- 3: C1-O2-C3-C4 -174°; C5-C6-S7-H19 -58° | 0.98
- 4: C1-O2-C3-C4 68°; C5-C6-S7-H19 -164° | 1.04
- 5: C1-O2-C3-C4 -73°; C5-C6-S7-H19 -160° | 1.48